Calculated isomers (gas phase, 298.15 K)

C4H7NO3 (±0.008 eV):

isomer: ΔH relative to the lowest isomer listed (eV)
CC(=O)O/N=C/CO: 0.000
CC(=O)O/N=C\CO: 0.045

C10H14S (±0.009 eV):

CC(C)C/C=C/c1cccs1: 0.000
CC(C)C/C=C\c1cccs1: 0.107

C9H9ClN2O2 (±0.03 eV):

NC(=O)C/C(=N\O)c1ccc(Cl)cc1: 0.000
NC(=O)/C(Cc1ccc(Cl)cc1)=N/O: 0.072
N/C=N\OC(=O)Cc1ccc(Cl)cc1: 0.349
NCC(=O)O/N=C/c1ccc(Cl)cc1: 0.729
O=C(CCCl)O/N=C/c1ccncc1: 0.851
C/N=C(\Cl)Cc1ccc([N+](=O)[O-])cc1: 2.185
O=[N+]([O-])c1ccc([C@H]2N[C@@H]2CCl)cc1: 2.858
O=[N+]([O-])c1ccc(N2C[C@H]2CCl)cc1: 3.007

C11H11NO5 (±0.012 eV):

COc1ccc(C(=O)/C=C/[C@H](O)[N+](=O)[O-])cc1: 0.000
COc1ccc(C(=O)/C=C\[C@H](O)[N+](=O)[O-])cc1: 0.024

C12H14O2 (±0.01 eV):

C=C(C)[C@H](O)/C=C\Oc1ccccc1: 0.000
C=C(C)[C@H](O)/C=C/Oc1ccccc1: 0.017

C8H12O (±0.008 eV):

C=C/C=C/[C@H](C)OC=C: 0.000
C=C/C=C\[C@H](C)OC=C: 0.095

C10H12O3 (±0.02 eV):

C=C[C@H](OC/C=C\O)c1ccco1: 0.000
C=C(CO/C=C\OC)c1ccco1: 0.467
C#CCC(=C)CO/C=C/OC(C)=O: 0.831
C#C[C@H](C=C)OC/C=C/C(=O)OC: 1.020

C18H28N3O2P (±0.015 eV):

COC(=O)C[P@](C)[C@H]1CC[C@@]1(C)/N=N/c1cnccc1C(C)(C)C: 0.000
COC(=O)C[P@](C)[C@H]1CC[C@]1(C)/N=N/c1cnccc1C(C)(C)C: 0.066